**Acidities of C#CC(Br)CCl (calculated, isolated molecules, 298.15 K, ±1.8 kJ/mol)**

ion formed: atom; deprotonation enthalpy (kJ/mol)
[C-]#CC(Br)CCl: C; 1515